Computed conformers (isolated molecules, atoms numbered as in the SMILES, hydrogens last, ±0.1 kcal/mol):

CS[C@H]1CC[C@](C(F)(F)F)(S(N)(=O)=O)CC1

| conformer | shape | relative energy (kcal/mol) |
| --- | --- | --- |
| 1 | C1-S2-C3-C4 70°; C5-C6-C7-F8 -43°; C5-C6-S11-N12 -169°; C6-S11-N12-H25 131°; S2 on C3 equatorial; C7 on C6 axial; S11 on C6 equatorial | 0.00 |
| 2 | C1-S2-C3-C4 69°; C5-C6-C7-F8 -71°; C5-C6-S11-N12 50°; C6-S11-N12-H25 -132°; S2 on C3 equatorial; C7 on C6 axial; S11 on C6 equatorial | 0.15 |
| 3 | C1-S2-C3-C4 -68°; C5-C6-C7-F8 47°; C5-C6-S11-N12 50°; C6-S11-N12-H25 100°; S2 on C3 equatorial; C7 on C6 axial; S11 on C6 equatorial | 0.38 |
| 4 | C1-S2-C3-C4 169°; C5-C6-C7-F8 -179°; C5-C6-S11-N12 -61°; C6-S11-N12-H25 -117°; S2 on C3 equatorial; C7 on C6 axial; S11 on C6 equatorial | 2.06 |
| 5 | C1-S2-C3-C4 -64°; C5-C6-C7-F8 -178°; C5-C6-S11-N12 -61°; C6-S11-N12-H25 117°; S2 on C3 equatorial; C7 on C6 axial; S11 on C6 equatorial | 2.20 |

CS[C@@H]1CC[C@@H](C(F)(F)F)CN1

| conformer | shape | relative energy (kcal/mol) |
| --- | --- | --- |
| 1 | C1-S2-C3-C4 -172°; C5-C6-C7-F8 -178°; S2 on C3 equatorial; C7 on C6 equatorial | 0.00 |
| 2 | C1-S2-C3-C4 -177°; C5-C6-C7-F8 -53°; S2 on C3 axial; C7 on C6 axial | 1.74 |
| 3 | C1-S2-C3-C4 -174°; C5-C6-C7-F8 -53° | 3.38 |
| 4 | C1-S2-C3-C4 58°; C5-C6-C7-F8 62°; S2 on C3 equatorial; C7 on C6 equatorial | 3.48 |
| 5 | C1-S2-C3-C4 -51°; C5-C6-C7-F8 -172°; S2 on C3 axial; C7 on C6 axial | 4.41 |

CS[C@@H]1CC[C@H](C(F)(F)F)CN1

| conformer | shape | relative energy (kcal/mol) |
| --- | --- | --- |
| 1 | C1-S2-C3-C4 -176°; C5-C6-C7-F8 -61°; S2 on C3 axial; C7 on C6 equatorial | 0.00 |
| 2 | C1-S2-C3-C4 -51°; C5-C6-C7-F8 58°; S2 on C3 axial; C7 on C6 equatorial | 2.63 |
| 3 | C1-S2-C3-C4 -174°; C5-C6-C7-F8 -57° | 3.61 |
| 4 | C1-S2-C3-C4 -175°; C5-C6-C7-F8 54° | 3.99 |
| 5 | C1-S2-C3-C4 -63°; C5-C6-C7-F8 -177° | 4.19 |

CS[C@@H]1CC[C@@](C)(CCO)[C@H]1C

| conformer | shape | relative energy (kcal/mol) |
| --- | --- | --- |
| 1 | C1-S2-C3-C4 -72°; C5-C6-C8-C9 -61°; C6-C8-C9-O10 179°; C8-C9-O10-H28 179° | 0.00 |
| 2 | C1-S2-C3-C4 59°; C5-C6-C8-C9 -61°; C6-C8-C9-O10 179°; C8-C9-O10-H28 59° | 0.52 |
| 3 | C1-S2-C3-C4 -72°; C5-C6-C8-C9 -47°; C6-C8-C9-O10 -59°; C8-C9-O10-H28 -60° | 0.53 |
| 4 | C1-S2-C3-C4 -172°; C5-C6-C8-C9 -167°; C6-C8-C9-O10 -58°; C8-C9-O10-H28 -179° | 0.96 |
| 5 | C1-S2-C3-C4 -172°; C5-C6-C8-C9 -178°; C6-C8-C9-O10 -169°; C8-C9-O10-H28 -174° | 1.03 |

CS[C@@H]1CC[C@](C)(CCO)[C@H]1C

| conformer | shape | relative energy (kcal/mol) |
| --- | --- | --- |
| 1 | C1-S2-C3-C4 -71°; C5-C6-C8-C9 64°; C6-C8-C9-O10 180°; C8-C9-O10-H28 59° | 0.00 |
| 2 | C1-S2-C3-C4 -72°; C5-C6-C8-C9 76°; C6-C8-C9-O10 -58°; C8-C9-O10-H28 -59° | 0.00 |
| 3 | C1-S2-C3-C4 -72°; C5-C6-C8-C9 64°; C6-C8-C9-O10 -178°; C8-C9-O10-H28 -179° | 0.06 |
| 4 | C1-S2-C3-C4 59°; C5-C6-C8-C9 75°; C6-C8-C9-O10 -61°; C8-C9-O10-H28 -175° | 0.38 |
| 5 | C1-S2-C3-C4 -72°; C5-C6-C8-C9 58°; C6-C8-C9-O10 73°; C8-C9-O10-H28 175° | 0.60 |

CS[C@@H]1CC[C@@H](C)[C@@H](CO[C@@]2(NCS)CSC[C@@H]2Cl)OC1

| conformer | shape | relative energy (kcal/mol) |
| --- | --- | --- |
| 1 | C1-S2-C3-C4 -159°; C6-C8-C9-O10 64°; C8-C9-O10-C11 145°; C9-O10-C11-N12 -62°; O10-C11-N12-C13 -62° | 0.00 |
| 2 | C1-S2-C3-C4 -159°; C6-C8-C9-O10 -174°; C8-C9-O10-C11 152°; C9-O10-C11-N12 -64°; O10-C11-N12-C13 -60° | 0.43 |
| 3 | C1-S2-C3-C4 -162°; C6-C8-C9-O10 -171°; C8-C9-O10-C11 -125°; C9-O10-C11-N12 -58°; O10-C11-N12-C13 -72° | 2.81 |
| 4 | C1-S2-C3-C4 72°; C6-C8-C9-O10 171°; C8-C9-O10-C11 65°; C9-O10-C11-N12 -90°; O10-C11-N12-C13 -53° | 3.72 |
| 5 | C1-S2-C3-C4 -57°; C6-C8-C9-O10 -167°; C8-C9-O10-C11 -163°; C9-O10-C11-N12 -63°; O10-C11-N12-C13 81° | 3.87 |